# Bond lengths and angles (calculated, isolated molecules, atoms numbered as in the SMILES, hydrogens last)

## CC#C/C(O)=C\C(=O)CC(F)(F)F

bond	length (Å)
C1-C2	1.456
C2#C3	1.208
C3-C4	1.422
C4-O5	1.357
C4=C6	1.350
C6-C7	1.461
C7=O8	1.216
C7-C9	1.527
C9-C10	1.507
C10-F11	1.340
C10-F12	1.339
C10-F13	1.334

angle	value (degrees)
C1-C2-C3	176.5
C2-C3-C4	174.8
C3-C4-O5	115.8
C3-C4-C6	125.9
O5-C4-C6	118.2
C4-C6-C7	123.4
C6-C7-O8	124.7
C6-C7-C9	116.1
O8-C7-C9	119.2
C7-C9-C10	113.1
C9-C10-F11	112.2
C9-C10-F12	110.8
C9-C10-F13	112.0
F11-C10-F12	107.0

## C[S@@](=O)[C@@H]1O[C@@H]1F

bond	length (Å)
C1-S2	1.799
S2=O3	1.477
S2-C4	1.806
C4-O5	1.441
O5-C6	1.381
C6-F7	1.353
C6-C4	1.454

angle	value (degrees)
C1-S2-O3	106.8
C1-S2-C4	93.8
O3-S2-C4	105.5
S2-C4-O5	115.6
S2-C4-C6	121.3
O5-C4-C6	57.0
C4-O5-C6	61.9
O5-C6-F7	115.7
O5-C6-C4	61.1
F7-C6-C4	118.3

## C[S@@](=O)[C@@H]1O[C@H]1F

bond	length (Å)
C1-S2	1.794
S2=O3	1.479
S2-C4	1.803
C4-O5	1.438
O5-C6	1.390
C6-F7	1.346
C6-C4	1.453

angle	value (degrees)
C1-S2-O3	107.1
C1-S2-C4	94.6
O3-S2-C4	106.5
S2-C4-O5	116.4
S2-C4-C6	118.2
O5-C4-C6	57.5
C4-O5-C6	61.8
O5-C6-F7	115.0
O5-C6-C4	60.7
F7-C6-C4	118.7

## NCc1cscc1C(=O)O

bond	length (Å)
N1-C2	1.470
C2-C3	1.499
C3:C4	1.367
C4:S5	1.709
S5:C6	1.701
C6:C7	1.369
C7-C8	1.497
C8=O9	1.205
C8-O10	1.333
C7:C3	1.437

angle	value (degrees)
N1-C2-C3	109.9
C2-C3-C4	122.3
C2-C3-C7	126.2
C4-C3-C7	111.5
C3-C4-S5	112.4
C4-S5-C6	91.8
S5-C6-C7	112.3
C6-C7-C8	118.7
C6-C7-C3	111.9
C8-C7-C3	129.3
C7-C8-O9	121.1
C7-C8-O10	117.6
O9-C8-O10	121.4

## O=C(/C=C\[C@@H](O)C1CC1)[N+](=O)[O-]

bond	length (Å)
O1=C2	1.187
C2-C3	1.458
C3=C4	1.342
C4-C5	1.495
C5-O6	1.423
C5-C7	1.506
C7-C8	1.499
C8-C9	1.503
C2-N10	1.572
N10=O11	1.223
N10-O12	1.211
C9-C7	1.507

angle	value (degrees)
O1-C2-C3	131.2
O1-C2-N10	115.6
C3-C2-N10	113.1
C2-C3-C4	122.9
C3-C4-C5	128.8
C4-C5-O6	105.0
C4-C5-C7	110.4
O6-C5-C7	111.0
C5-C7-C8	120.0
C5-C7-C9	117.8
C8-C7-C9	60.0
C7-C8-C9	60.2
C8-C9-C7	59.8
C2-N10-O11	117.4

## Cc1cc2nc(S(C)(=O)=O)cnc2cc1C(=O)OC#N

bond	length (Å)
C1-C2	1.501
C2:C3	1.374
C3:C4	1.410
C4:N5	1.365
N5:C6	1.303
C6-S7	1.789
S7-C8	1.759
S7=O9	1.432
S7=O10	1.430
C6:C11	1.424
C11:N12	1.308
N12:C13	1.364
C13:C14	1.408
C14:C15	1.379
C15-C16	1.477
C16=O17	1.187
C16-O18	1.418
O18-C19	1.303
C19#N20	1.157
C15:C2	1.433
C13:C4	1.410

angle	value (degrees)
C1-C2-C3	119.2
C1-C2-C15	123.0
C3-C2-C15	117.8
C2-C3-C4	121.7
C3-C4-N5	119.4
C3-C4-C13	119.9
N5-C4-C13	120.7
C4-N5-C6	115.6
N5-C6-S7	117.7
N5-C6-C11	124.2
S7-C6-C11	118.1
C6-S7-C8	103.6
C6-S7-O9	106.2
C6-S7-O10	107.2